## Enthalpies of homolysis (computed, isolated molecules, 298.15 K, some bonds left out, ±2 kJ/mol)

### CC#CC(C)=NC

bond: radicals formed | enthalpy of homolysis (kJ/mol)
- C-C: [C]#CC + C[C]=NC | 500
- C-H: [CH2]C(C#CC)=NC + hydrogen atom, [H] | 370
- C-C: CC#C[C]=NC + methyl radical, [CH3] | 349
- C-H: [CH2]N=C(C)C#CC + hydrogen atom, [H] | 340
- C-N: CC#CC(C)=[N] + methyl radical, [CH3] | 305

### BrCC=CCBr

- C-H: BrC[C]=CCBr + hydrogen atom, [H] | 456
- C-C: [CH2]Br + [CH]=CCBr | 425
- C-H: Br[CH]C=CCBr + hydrogen atom, [H] | 358
- C-Br: bromine atom, [Br] + [CH2]C=CCBr | 231

### CC(=O)Oc1ccc(N(C)C)nc1

- C-H: CC(=O)Oc1[c]cc(N(C)C)nc1 + hydrogen atom, [H] | 474
- C-H: CC(=O)Oc1c[c]c(N(C)C)nc1 + hydrogen atom, [H] | 464
- C-H: CC(=O)Oc1[c]nc(N(C)C)cc1 + hydrogen atom, [H] | 449
- C-O: CC([O])=O + CN(C)c1cc[c]cn1 | 420
- C-H: [CH2]C(=O)Oc1ccc(N(C)C)nc1 + hydrogen atom, [H] | 412
- C-N: CC(=O)Oc1cc[c]nc1 + C[N]C | 402
- C-C: methyl radical, [CH3] + CN(C)c1ccc(O[C]=O)cn1 | 397
- C-H: [CH2]N(C)c1ccc(OC(C)=O)cn1 + hydrogen atom, [H] | 380
- C-N: C[N]c1ccc(OC(C)=O)cn1 + methyl radical, [CH3] | 306
- C-O: acetyl radical, C[C]=O + CN(C)c1ccc([O])cn1 | 290

### CC(=O)NCC(C(=O)NCCN)C(F)(F)F

- C-F: CC(=O)NCC([C](F)F)C(=O)NCCN + fluorine atom, [F] | 532
- N-H: CC(=O)NCC(C(=O)[N]CCN)C(F)(F)F + hydrogen atom, [H] | 462
- N-H: CC(=O)[N]CC(C(=O)NCCN)C(F)(F)F + hydrogen atom, [H] | 458
- C-N: CC(=O)NCC([C]=O)C(F)(F)F + [NH]CCN | 424
- C-N: CC(=O)NCC(C([NH])=O)C(F)(F)F + [CH2]CN | 422
- N-H: CC(=O)NCC(C(=O)NCC[NH])C(F)(F)F + hydrogen atom, [H] | 420
- C-N: acetyl radical, C[C]=O + [NH]CC(C(=O)NCCN)C(F)(F)F | 417
- C-N: CC([NH])=O + [CH2]C(C(=O)NCCN)C(F)(F)F | 415
- C-H: CC(=O)NC[C](C(=O)NCCN)C(F)(F)F + hydrogen atom, [H] | 412
- C-H: [CH2]C(=O)NCC(C(=O)NCCN)C(F)(F)F + hydrogen atom, [H] | 412
- C-H: CC(=O)N[CH]C(C(=O)NCCN)C(F)(F)F + hydrogen atom, [H] | 397
- C-H: CC(=O)NCC(C(=O)N[CH]CN)C(F)(F)F + hydrogen atom, [H] | 394
- C-C: CC(=O)NC[CH]C(=O)NCCN + F[C](F)F | 392
- C-H: CC(=O)NCC(C(=O)NC[CH]N)C(F)(F)F + hydrogen atom, [H] | 383
- C-C: CC(=O)NC[CH]C(F)(F)F + NCCN[C]=O | 376
- C-C: methyl radical, [CH3] + NCCNC(=O)C(CN[C]=O)C(F)(F)F | 373
- C-N: [CH2]CNC(=O)C(CNC(C)=O)C(F)(F)F + amino radical, [NH2] | 370
- C-C: [CH2]NC(C)=O + NCCNC(=O)[CH]C(F)(F)F | 360
- C-C: [CH2]NC(=O)C(CNC(C)=O)C(F)(F)F + [CH2]N | 328

### CN(C)C(N)C(=O)OCCN

- N-H: CN(C)C([NH])C(=O)OCCN + hydrogen atom, [H] | 426
- N-H: CN(C)C(N)C(=O)OCC[NH] + hydrogen atom, [H] | 418
- C-O: CN(C)C(N)[C]=O + NCC[O] | 413
- C-H: CN(C)C(N)C(=O)O[CH]CN + hydrogen atom, [H] | 409
- C-H: [CH2]N(C)C(N)C(=O)OCCN + hydrogen atom, [H] | 388
- C-H: CN(C)C(N)C(=O)OC[CH]N + hydrogen atom, [H] | 370
- C-N: [CH2]COC(=O)C(N)N(C)C + amino radical, [NH2] | 361
- C-C: CN(C)[CH]N + NCCO[C]=O | 350
- C-C: [CH2]OC(=O)C(N)N(C)C + [CH2]N | 345
- C-N: methyl radical, [CH3] + C[N]C(N)C(=O)OCCN | 335
- C-H: CN(C)[C](N)C(=O)OCCN + hydrogen atom, [H] | 331
- C-N: CN(C)[CH]C(=O)OCCN + amino radical, [NH2] | 292
- C-N: C[N]C + N[CH]C(=O)OCCN | 257

### COCCC(=O)Oc1ccccc1

- C-H: COCCC(=O)Oc1[c]cccc1 + hydrogen atom, [H] | 477
- C-H: COCCC(=O)Oc1cc[c]cc1 + hydrogen atom, [H] | 474
- C-H: COCCC(=O)Oc1c[c]ccc1 + hydrogen atom, [H] | 472
- C-O: COCCC([O])=O + phenyl radical, [c]1ccccc1 | 421
- C-H: [CH2]OCCC(=O)Oc1ccccc1 + hydrogen atom, [H] | 404
- C-H: CO[CH]CC(=O)Oc1ccccc1 + hydrogen atom, [H] | 401
- C-H: COC[CH]C(=O)Oc1ccccc1 + hydrogen atom, [H] | 399
- C-O: methoxy radical, C[O] + [CH2]CC(=O)Oc1ccccc1 | 359
- C-O: methyl radical, [CH3] + [O]CCC(=O)Oc1ccccc1 | 353
- C-C: [CH2]OC + [CH2]C(=O)Oc1ccccc1 | 348
- C-O: COCC[C]=O + phenoxy radical, [O]c1ccccc1 | 322

### CN(C)C=CCC(C)(C)C

- C-H: CN(C)C=[C]CC(C)(C)C + hydrogen atom, [H] | 455
- C-H: CN(C)[C]=CCC(C)(C)C + hydrogen atom, [H] | 444
- C-H: [CH2]C(C)(C)CC=CN(C)C + hydrogen atom, [H] | 428
- C-C: [CH]=CN(C)C + [CH2]C(C)(C)C | 426
- C-N: C[N]C + [CH]=CCC(C)(C)C | 398
- C-H: [CH2]N(C)C=CCC(C)(C)C + hydrogen atom, [H] | 380
- C-C: C[C](C)CC=CN(C)C + methyl radical, [CH3] | 367
- C-H: CN(C)C=C[CH]C(C)(C)C + hydrogen atom, [H] | 363
- C-C: [CH2]C=CN(C)C + tert-butyl radical, C[C](C)C | 295
- C-N: methyl radical, [CH3] + C[N]C=CCC(C)(C)C | 278

### CN(C)CC(C#N)C(=O)O

- C-O: CN(C)CC([C]=O)C#N + hydroxyl radical, [OH] | 470
- C-C: CN(C)C[CH]C(=O)O + [C]#N | 461
- O-H: CN(C)CC(C#N)C([O])=O + hydrogen atom, [H] | 439
- C-H: [CH2]N(C)CC(C#N)C(=O)O + hydrogen atom, [H] | 403
- C-H: CN(C)[CH]C(C#N)C(=O)O + hydrogen atom, [H] | 395
- C-H: CN(C)C[C](C#N)C(=O)O + hydrogen atom, [H] | 367
- C-N: C[N]C + [CH2]C(C#N)C(=O)O | 347
- C-C: CN(C)C[CH]C#N + O=[C]O | 341
- C-N: methyl radical, [CH3] + C[N]CC(C#N)C(=O)O | 332
- C-C: [CH2]N(C)C + N#C[CH]C(=O)O | 305